Isomers (calculated, isolated molecules, 298.15 K, ±0.01 eV)

C5H7FN2

isomer	relative enthalpy (eV)
CN(/C=C\F)CC#N	0.000
CN(/C=C/F)CC#N	0.005

C7H10F3NO2

isomer	relative enthalpy (eV)
O/N=C(\CC1CCC1)OC(F)(F)F	0.000
O/N=C(/CC1CCC1)OC(F)(F)F	0.059

C6H10FNO2

isomer	relative enthalpy (eV)
NC(=O)[C@H]1CCC[C@H](F)O1	0.000
NC(=O)[C@H]1CCC[C@@H](F)O1	0.080

C7H6F3NO4

isomer	relative enthalpy (eV)
O=C1NC(=O)[C@H](OC(F)(F)F)[C@H]1[C@H]1CO1	0.000
O=C1NC(=O)[C@H](OC(F)(F)F)[C@H]1[C@@H]1CO1	0.016
O=C1NC(=O)[C@H](OC(F)(F)F)[C@@H]1[C@H]1CO1	0.057
O=C1NC(=O)[C@H](OC(F)(F)F)[C@@H]1[C@@H]1CO1	0.120

C12H20O2

isomer	relative enthalpy (eV)
COC(=O)[C@@H]1CC[C@@H](C2CCC2)CC1	0.000
COC(=O)[C@@H]1CC[C@H](C2CCC2)CC1	0.130

C12H14O2

isomer	relative enthalpy (eV)
CCc1cccc(/C=C/OC(C)=O)c1	0.000
CCc1cccc(/C=C\OC(C)=O)c1	0.002